**Bond lengths and angles, calculated (isolated molecules, atoms numbered as in the SMILES, hydrogens last)**

**CCc1ccc(CCl)o1**

{"bond": "C1-C2", "length_angstrom": 1.527}
{"bond": "C2-C3", "length_angstrom": 1.484}
{"bond": "C3:C4", "length_angstrom": 1.358}
{"bond": "C4:C5", "length_angstrom": 1.432}
{"bond": "C5:C6", "length_angstrom": 1.356}
{"bond": "C6-C7", "length_angstrom": 1.470}
{"bond": "C7-Cl8", "length_angstrom": 1.802}
{"bond": "C6:O9", "length_angstrom": 1.363}
{"bond": "O9:C3", "length_angstrom": 1.364}

{"angle": "C1-C2-C3", "value_degrees": 112.6}
{"angle": "C2-C3-C4", "value_degrees": 133.7}
{"angle": "C2-C3-O9", "value_degrees": 116.4}
{"angle": "C4-C3-O9", "value_degrees": 109.9}
{"angle": "C3-C4-C5", "value_degrees": 106.5}
{"angle": "C4-C5-C6", "value_degrees": 106.2}
{"angle": "C5-C6-C7", "value_degrees": 132.8}
{"angle": "C5-C6-O9", "value_degrees": 110.2}
{"angle": "C7-C6-O9", "value_degrees": 117.0}
{"angle": "C6-C7-Cl8", "value_degrees": 112.1}
{"angle": "C6-O9-C3", "value_degrees": 107.2}

**CO/C(CCl)=N/C[SiH3]**

{"bond": "C1-O2", "length_angstrom": 1.426}
{"bond": "O2-C3", "length_angstrom": 1.347}
{"bond": "C3-C4", "length_angstrom": 1.502}
{"bond": "C4-Cl5", "length_angstrom": 1.787}
{"bond": "C3=N6", "length_angstrom": 1.266}
{"bond": "N6-C7", "length_angstrom": 1.454}
{"bond": "C7-Si8", "length_angstrom": 1.881}

{"angle": "C1-O2-C3", "value_degrees": 115.3}
{"angle": "O2-C3-C4", "value_degrees": 110.2}
{"angle": "O2-C3-N6", "value_degrees": 121.6}
{"angle": "C4-C3-N6", "value_degrees": 128.2}
{"angle": "C3-C4-Cl5", "value_degrees": 110.4}
{"angle": "C3-N6-C7", "value_degrees": 119.5}
{"angle": "N6-C7-Si8", "value_degrees": 109.3}

**CO/C(CCl)=N\C[SiH3]**

{"bond": "C1-O2", "length_angstrom": 1.425}
{"bond": "O2-C3", "length_angstrom": 1.357}
{"bond": "C3-C4", "length_angstrom": 1.496}
{"bond": "C4-Cl5", "length_angstrom": 1.792}
{"bond": "C3=N6", "length_angstrom": 1.268}
{"bond": "N6-C7", "length_angstrom": 1.452}
{"bond": "C7-Si8", "length_angstrom": 1.883}

{"angle": "C1-O2-C3", "value_degrees": 119.0}
{"angle": "O2-C3-C4", "value_degrees": 119.7}
{"angle": "O2-C3-N6", "value_degrees": 121.8}
{"angle": "C4-C3-N6", "value_degrees": 118.4}
{"angle": "C3-C4-Cl5", "value_degrees": 110.8}
{"angle": "C3-N6-C7", "value_degrees": 118.3}
{"angle": "N6-C7-Si8", "value_degrees": 109.6}

**CC#C/C=C\N(C)Cc1cccs1**

{"bond": "C1-C2", "length_angstrom": 1.459}
{"bond": "C2#C3", "length_angstrom": 1.211}
{"bond": "C3-C4", "length_angstrom": 1.420}
{"bond": "C4=C5", "length_angstrom": 1.354}
{"bond": "C5-N6", "length_angstrom": 1.371}
{"bond": "N6-C7", "length_angstrom": 1.449}
{"bond": "N6-C8", "length_angstrom": 1.453}
{"bond": "C8-C9", "length_angstrom": 1.502}
{"bond": "C9:C10", "length_angstrom": 1.369}
{"bond": "C10:C11", "length_angstrom": 1.421}
{"bond": "C11:C12", "length_angstrom": 1.365}
{"bond": "C12:S13", "length_angstrom": 1.712}
{"bond": "S13:C9", "length_angstrom": 1.723}

{"angle": "C1-C2-C3", "value_degrees": 177.4}
{"angle": "C2-C3-C4", "value_degrees": 176.8}
{"angle": "C3-C4-C5", "value_degrees": 128.7}
{"angle": "C4-C5-N6", "value_degrees": 131.7}
{"angle": "C5-N6-C7", "value_degrees": 117.2}
{"angle": "C5-N6-C8", "value_degrees": 122.1}
{"angle": "C7-N6-C8", "value_degrees": 114.8}
{"angle": "N6-C8-C9", "value_degrees": 114.3}
{"angle": "C8-C9-C10", "value_degrees": 126.5}
{"angle": "C8-C9-S13", "value_degrees": 122.8}
{"angle": "C10-C9-S13", "value_degrees": 110.6}
{"angle": "C9-C10-C11", "value_degrees": 113.3}
{"angle": "C10-C11-C12", "value_degrees": 112.0}
{"angle": "C11-C12-S13", "value_degrees": 111.9}